Computed reaction enthalpies from bond strengths (isolated molecules, 298.15 K, bond dissociation enthalpies in kJ/mol, from a machine-learned potential, ±2 kJ/mol)

Fc1ccc(C2CC2)cn1 + Cl -> Fc1ncc(C2CC2)cc1Cl + [H][H]
Broken: C-H in Fc1ccc(C2CC2)cn1 480, Cl-H in Cl 431
Formed: C-Cl in Fc1ncc(C2CC2)cc1Cl 403, H-H in [H][H] 435
ΔH = 911 - 838 = 73 kJ/mol